## Enthalpies of homolysis (computed, gas phase, 298.15 K, machine-learned potential, ±0.02 eV)

### SC1CC(Oc2ccon2)C1

bond  radicals formed                                enthalpy of homolysis (eV)
C-H   SC1CC(Oc2[c]con2)C1 + [H] (hydrogen atom)      5.310
C-H   SC1CC(Oc2c[c]on2)C1 + [H] (hydrogen atom)      5.132
C-O   [O]C1CC(S)C1 + [c]1ccon1                       4.645
C-H   SC1[CH]C(Oc2ccon2)C1 + [H] (hydrogen atom)     4.382
C-H   SC1C[C](Oc2ccon2)C1 + [H] (hydrogen atom)      4.335
C-H   S[C]1CC(Oc2ccon2)C1 + [H] (hydrogen atom)      4.109
S-H   [S]C1CC(Oc2ccon2)C1 + [H] (hydrogen atom)      3.781
C-O   SC1C[CH]C1 + [O]c1ccon1                        3.334
C-S   [SH] (sulfanyl radical) + [CH]1CC(Oc2ccon2)C1  3.305

### N#CCCN=C[SiH3]

bond  radicals formed                          enthalpy of homolysis (eV)
C-C   [C]#N + [CH2]CN=C[SiH3]                  5.271
C-H   N#C[CH]CN=C[SiH3] + [H] (hydrogen atom)  4.090
C-H   N#CCCN=[C][SiH3] + [H] (hydrogen atom)   3.918
Si-H  N#CCCN=C[SiH2] + [H] (hydrogen atom)     3.905
C-H   N#CC[CH]N=C[SiH3] + [H] (hydrogen atom)  3.730
C-Si  [CH]=NCCC#N + [SiH3]                     3.554
C-N   [CH2]CC#N + [N]=C[SiH3]                  3.071
C-C   [CH2]C#N + [CH2]N=C[SiH3]                3.042

### O=C(CB(O)O)OC(=O)Cc1ccco1

bond  radicals formed                                     enthalpy of homolysis (eV)
B-O   O=C(C[B]O)OC(=O)Cc1ccco1 + [OH] (hydroxyl radical)  6.556
C-H   O=C(CB(O)O)OC(=O)Cc1[c]cco1 + [H] (hydrogen atom)   5.227
C-H   O=C(CB(O)O)OC(=O)Cc1cc[c]o1 + [H] (hydrogen atom)   5.214
C-H   O=C(CB(O)O)OC(=O)Cc1c[c]co1 + [H] (hydrogen atom)   5.213
O-H   [O]B(O)CC(=O)OC(=O)Cc1ccco1 + [H] (hydrogen atom)   5.083
C-C   [CH2]C(=O)OC(=O)CB(O)O + [c]1ccco1                  4.675
C-B   [CH2]C(=O)OC(=O)Cc1ccco1 + O[B]O                    4.613
C-H   O=C([CH]B(O)O)OC(=O)Cc1ccco1 + [H] (hydrogen atom)  4.087
C-O   [O]C(=O)CB(O)O + O=[C]Cc1ccco1                      4.012
C-O   O=[C]CB(O)O + [O]C(=O)Cc1ccco1                      4.005
C-C   O=[C]OC(=O)Cc1ccco1 + [CH2]B(O)O                    3.993
C-H   O=C([CH]c1ccco1)OC(=O)CB(O)O + [H] (hydrogen atom)  3.541
C-C   O=[C]OC(=O)CB(O)O + [CH2]c1ccco1                    3.255

### C=C(C)C(C)(C)CC

bond  radicals formed                              enthalpy of homolysis (eV)
C-H   [CH]=C(C)C(C)(C)CC + [H] (hydrogen atom)     4.817
C-H   [CH2]C(C)(CC)C(=C)C + [H] (hydrogen atom)    4.434
C-H   [CH2]CC(C)(C)C(=C)C + [H] (hydrogen atom)    4.369
C-H   C=C(C)C(C)(C)[CH]C + [H] (hydrogen atom)     4.277
C-C   C=[C]C(C)(C)CC + [CH3] (methyl radical)      4.223
C-C   C=[C]C + CC[C](C)C                           4.075
C-C   [CH2]C(C)(C)C(=C)C + [CH3] (methyl radical)  3.891
C-H   [CH2]C(=C)C(C)(C)CC + [H] (hydrogen atom)    3.847
C-C   C=C(C)[C](C)CC + [CH3] (methyl radical)      3.214
C-C   C=C(C)[C](C)C + [CH2]C (ethyl radical)       3.158

### Oc1nc(Br)co1

bond  radicals formed                        enthalpy of homolysis (eV)
C-H   Oc1nc(Br)[c]o1 + [H] (hydrogen atom)   5.372
C-O   [OH] (hydroxyl radical) + Brc1co[c]n1  5.310
C-Br  Oc1n[c]co1 + [Br] (bromine atom)       3.706
O-H   [O]c1nc(Br)co1 + [H] (hydrogen atom)   3.353

### CCc1cnc(Cc2ccccc2)cn1

bond  radicals formed                                    enthalpy of homolysis (eV)
C-H   CCc1cnc(Cc2cc[c]cc2)cn1 + [H] (hydrogen atom)      4.894
C-H   CCc1cnc(Cc2c[c]ccc2)cn1 + [H] (hydrogen atom)      4.879
C-H   CCc1cnc(Cc2[c]cccc2)cn1 + [H] (hydrogen atom)      4.878
C-H   CCc1[c]nc(Cc2ccccc2)cn1 + [H] (hydrogen atom)      4.632
C-H   CCc1cnc(Cc2ccccc2)[c]n1 + [H] (hydrogen atom)      4.619
C-H   [CH2]Cc1cnc(Cc2ccccc2)cn1 + [H] (hydrogen atom)    4.421
C-C   [CH2]C (ethyl radical) + [c]1cnc(Cc2ccccc2)cn1     4.323
C-C   [CH2]c1cnc(CC)cn1 + [c]1ccccc1 (phenyl radical)    3.962
C-C   CCc1cn[c]cn1 + [CH2]c1ccccc1 (benzyl radical)      3.806
C-H   C[CH]c1cnc(Cc2ccccc2)cn1 + [H] (hydrogen atom)     3.775
C-H   CCc1cnc([CH]c2ccccc2)cn1 + [H] (hydrogen atom)     3.633
C-C   [CH3] (methyl radical) + [CH2]c1cnc(Cc2ccccc2)cn1  3.409

### C#CCCNC(=O)C(N)[N+](=O)[O-]

bond  radicals formed                                       enthalpy of homolysis (eV)
C-H   [C]#CCCNC(=O)C(N)[N+](=O)[O-] + [H] (hydrogen atom)   5.790
C-C   [C]#C + [CH2]CNC(=O)C(N)[N+](=O)[O-]                  5.463
N-H   C#CCC[N]C(=O)C(N)[N+](=O)[O-] + [H] (hydrogen atom)   4.786
N-H   C#CCCNC(=O)C([NH])[N+](=O)[O-] + [H] (hydrogen atom)  4.519
C-N   C#CCC[NH] + NC([C]=O)[N+](=O)[O-]                     4.441
C-N   C#CC[CH2] + [NH]C(=O)C(N)[N+](=O)[O-]                 4.370
C-H   C#CC[CH]NC(=O)C(N)[N+](=O)[O-] + [H] (hydrogen atom)  4.137
C-H   C#C[CH]CNC(=O)C(N)[N+](=O)[O-] + [H] (hydrogen atom)  3.904
C-N   C#CCCNC(=O)[CH][N+](=O)[O-] + [NH2] (amino radical)   3.783
C-H   C#CCCNC(=O)[C](N)[N+](=O)[O-] + [H] (hydrogen atom)   3.277
C-C   C#C[CH2] + [CH2]NC(=O)C(N)[N+](=O)[O-]                3.171
C-C   C#CCCN[C]=O + N[CH][N+](=O)[O-]                       3.103
C-N   C#CCCNC(=O)[CH]N + O=[N+][O-]                         2.126

### OC1CNC(O)C1

bond  radicals formed                        enthalpy of homolysis (eV)
O-H   [O]C1CNC(O)C1 + [H] (hydrogen atom)    4.520
O-H   [O]C1CC(O)CN1 + [H] (hydrogen atom)    4.472
C-H   OC1[CH]C(O)NC1 + [H] (hydrogen atom)   4.373
C-H   O[C]1CNC(O)C1 + [H] (hydrogen atom)    4.197
N-H   OC1C[N]C(O)C1 + [H] (hydrogen atom)    4.165
C-O   [OH] (hydroxyl radical) + OC1C[CH]CN1  4.128
C-H   O[C]1CC(O)CN1 + [H] (hydrogen atom)    4.099
C-O   OC1C[CH]NC1 + [OH] (hydroxyl radical)  4.053
C-H   OC1[CH]NC(O)C1 + [H] (hydrogen atom)   3.910